**Computed reaction energies (gas phase, 298.15 K, ±0.5 to 1.1 kcal/mol)**

reaction                                                                                                                             ΔH (kcal/mol)  Gibbs energy of reaction (kcal/mol)
C#CC1CC(=O)N(N)C1 + methane (C) = acetylene (C#C) + CC1CC(=O)N(N)C1                                                                  5.5            5.6
C#CC1CC(=O)N(N)C1 + chlorine (ClCl) = C#CC1(Cl)CC(=O)N(N)C1 + hydrogen chloride (Cl)                                                 -26.8          -26.2
CCc1ccc2ccc(F)nc2c1 + methane (C) = ethane (CC) + Cc1ccc2ccc(F)nc2c1                                                                 2.5            1.4
CCc1ccc2ccc(F)nc2c1 + chlorine (ClCl) = CCc1cc(Cl)c2ccc(F)nc2c1 + hydrogen chloride (Cl)                                             -29.2          -28.7
CCC(C)(C)P(C)C + chlorine (ClCl) = CP(C)C(C)(C)CCCl + hydrogen chloride (Cl)                                                         -29.0          -28.6
CCC(C)(C)P(C)C + methane (C) = CC(C)P(C)C + propane (CCC)                                                                            2.1            -0.4
CC(=O)OCNC(=O)C(C)N(C)C + water (O) = acetic acid (CC(=O)O) + CC(C(=O)NCO)N(C)C                                                      2.5            1.0
CC(=O)OCNC(=O)C(C)N(C)C + chlorine (ClCl) = CC(=O)OC(Cl)NC(=O)C(C)N(C)C + hydrogen chloride (Cl)                                     -27.2          -26.8
COc1nccc(Cl)n1 + chlorine (ClCl) = COc1ncc(Cl)c(Cl)n1 + hydrogen chloride (Cl)                                                       -25.3          -24.8
COc1nccc(Cl)n1 + nitric acid (O[N+](=O)[O-]) = COc1ncc([N+](=O)[O-])c(Cl)n1 + water (O)                                              -20.8          -19.6
CC#CC=COCC(F)(F)F + hydrogen ([H][H]) = CC#CCCOCC(F)(F)F                                                                             -24.4          -16.1
CC#CC=COCC(F)(F)F + hydrogen bromide (Br) = CC#CCC(Br)OCC(F)(F)F                                                                     -14.6          -3.6
CCOc1cc(NO)c([Si](C)(C)C)c2c[nH]nc12 + nitric acid (O[N+](=O)[O-]) = CCOc1c([N+](=O)[O-])c(NO)c([Si](C)(C)C)c2c[nH]nc12 + water (O)  -24.7          -22.6
CCOc1cc(NO)c([Si](C)(C)C)c2c[nH]nc12 + nitric acid (O[N+](=O)[O-]) = CCOc1cc(NO)c([Si](C)(C)C)c2c([N+](=O)[O-])[nH]nc12 + water (O)  -23.2          -21.1
CC(=O)OCOCCl + water (O) = acetic acid (CC(=O)O) + OCOCCl                                                                            0.3            -1.2
CC(=O)OCOCCl + chlorine (ClCl) = CC(=O)OC(Cl)OCCl + hydrogen chloride (Cl)                                                           -28.4          -27.9
COOCc1ccc(OC)cc1 + chlorine (ClCl) = COOCc1ccc(OCCl)cc1 + hydrogen chloride (Cl)                                                     -30.0          -29.3
COOCc1ccc(OC)cc1 + chlorine (ClCl) = COc1ccc(COOCCl)cc1 + hydrogen chloride (Cl)                                                     -31.2          -30.5
CS(=O)(=O)N1CC(C(=O)O)CC1=O + chlorine (ClCl) = CS(=O)(=O)N1CC(Cl)(C(=O)O)CC1=O + hydrogen chloride (Cl)                             -26.1          -25.5
CS(=O)(=O)N1CC(C(=O)O)CC1=O = CS(=O)(=O)N1CCCC1=O + carbon dioxide (O=C=O)                                                           -7.4           -18.5
CC(CN)CCS + chlorine (ClCl) = CC(Cl)(CN)CCS + hydrogen chloride (Cl)                                                                 -34.1          -32.8
CC(CN)CCS + methane (C) = CC(C)CN + CCS                                                                                              2.4            0.7
COC(=O)COC(=O)CC(=O)O + water (O) = COC(=O)CO + malonic acid (O=C(O)CC(=O)O)                                                         1.1            -0.5
COC(=O)COC(=O)CC(=O)O + methanol (CO) = COC(=O)COC(=O)CC(=O)OC + water (O)                                                           -5.6           -4.1